Computed electron affinities of radicals (gas phase, 298.15 K, ±2 kJ/mol)

| radical | anion | electron affinity (kJ/mol) |
| --- | --- | --- |
| [O]C=CC(=O)CCc1ccccc1 | O=C(C=C[O-])CCc1ccccc1 | 290 |
| O=C([CH]Cc1ccccc1)C=CO | O=C(C=CO)[CH-]Cc1ccccc1 | 230 |
| [O]C=CC(=O)CCl | O=C(C=C[O-])CCl | 311 |
| O=C([CH]Cl)C=CO | O=C(C=CO)[CH-]Cl | 234 |
| [O]C=CC(=O)C[SiH3] | O=C(C=C[O-])C[SiH3] | 301 |
| O=C([CH][SiH3])C=CO | O=C(C=CO)[CH-][SiH3] | 264 |
| [O]C=CC(=O)Cc1ccc(C(F)(F)F)cc1 | O=C(C=C[O-])Cc1ccc(C(F)(F)F)cc1 | 315 |
| O=C([CH]c1ccc(C(F)(F)F)cc1)C=CO | O=C(C=CO)[CH-]c1ccc(C(F)(F)F)cc1 | 270 |